## Computed tautomeric equilibria (isolated molecules, 298.15 K, ±0.013 to 0.03 eV)

tautomer A	tautomer B	ΔH (A to B) (eV)	ΔG (A to B) (eV)	B at equilibrium (%)
C=C(O)N=C1CC=C(NC(=C)O)O1	CC(=O)Nc1ccc(NC(C)=O)o1	-2.082	-2.141	>99
CC(=O)Nc1ccc(N=C(C)O)o1	CC(=O)Nc1ccc(NC(C)=O)o1	-0.293	-0.328	>99
C=C(O)N=C1CCC(=NC(C)=O)O1	CC(=O)Nc1ccc(NC(C)=O)o1	-1.029	-1.081	>99
C=C(O)N=C1CCC(=NC(=C)O)O1	CC(=O)Nc1ccc(NC(C)=O)o1	-1.742	-1.820	>99
CC(=O)Oc1cccc(NC(O)=CCO)c1	CC(=O)Oc1cccc(NC(=O)CCO)c1	-1.015	-1.012	>99
C=C(O)Oc1cccc(N=C(O)CCO)c1	CC(=O)Oc1cccc(NC(=O)CCO)c1	-1.572	-1.612	>99
C=C(O)Oc1cccc(NC(O)=CCO)c1	CC(=O)Oc1cccc(NC(=O)CCO)c1	-2.059	-2.078	>99
C=C(O)Oc1cccc(NC(=O)CCO)c1	CC(=O)Oc1cccc(NC(=O)CCO)c1	-1.062	-1.084	>99
CC=NC(C)=O	C=CNC(C)=O	-0.199	-0.189	>99
C=C(O)N=CC	C=CNC(C)=O	-0.860	-0.887	>99
C=CN=C(C)O	C=CNC(C)=O	-0.531	-0.535	>99